Calculated electron affinities of radicals (gas phase, 298.15 K, from a machine-learned potential, ±1.9 kJ/mol)

radical: anion; electron affinity (kJ/mol)
CCC=C[CH]C(=O)O: CCC=C[CH-]C(=O)O; 170
CCC=CCC([O])=O: CCC=CCC(=O)[O-]; 331
CCC=C[CH]C(C)=O: CCC=C[CH-]C(C)=O; 167
[CH2]C(=O)CC=CCC: [CH2-]C(=O)CC=CCC; 186
CCC=C[NH]: CCC=C[NH-]; 104